Isomers (calculated, gas phase, 298.15 K, ±1 kJ/mol)

C7H16N2O3S:

isomer: relative enthalpy (kJ/mol)
- CC(C)[C@@]1(O)CN[C@H](S(N)(=O)=O)C1: 0
- CC(C)[C@@]1(O)CN[C@@H](S(N)(=O)=O)C1: 1

C10H13FO3:

- COC[C@@H](O)[C@H](O)c1ccc(F)cc1: 0
- COC[C@@H](O)[C@@H](O)c1ccc(F)cc1: 2

C6H7ClO2:

- OC[C@@H](Cl)c1ccco1: 0
- O=C(Cl)C(=O)C1CCC1: 23
- C=C/C=C(\Cl)C(=O)CO: 40
- O=C(O)CC1=C[C@@H]1CCl: 99
- O=C(/C=C/Cl)C[C@@H]1CO1: 113
- COC(=O)C1=C[C@@H]1CCl: 157